Computed proton affinities (gas phase, 298.15 K, from a machine-learned potential, ±2 kJ/mol)

CN(CC(=O)O)C(=O)CC(N)=O

ion formed	atom	proton affinity (kJ/mol)
CN(CC(=O)O)C(=[OH+])CC(N)=O	O	939.2

O=C(NCc1ccccc1)C(CS)[N+](=O)[O-]

ion formed	atom	proton affinity (kJ/mol)
O=[N+]([O-])C(CS)C(=[OH+])NCc1ccccc1	O	865.8

C#CCCPC#C

ion formed	atom	proton affinity (kJ/mol)
C#CCC[PH2+]C#C	P	873.7